Relaxed molecules: calculated positions (Å); atoms in the order of the SMILES, hydrogens last

## C#CC/C(CC(C)C)=N/O

Bonds of each atom but hydrogen, with their lengths:
C1: C2 1.205, H11 1.060
C2: C1 1.205, C3 1.462
C3: C2 1.462, C4 1.509, H12 1.088, H13 1.093
C4: C3 1.509, C5 1.496, N9 1.279
C5: C4 1.496, C6 1.534, H14 1.093, H15 1.088
C6: C5 1.534, C7 1.523, C8 1.524, H16 1.095
C7: C6 1.523, H17 1.091, H18 1.089, H19 1.091
C8: C6 1.524, H20 1.090, H21 1.092, H22 1.090
N9: C4 1.279, O10 1.405
O10: N9 1.405, H23 0.959

Angles: C1–C2–C3 179°, C2–C3–C4 113°, C3–C4–C5 119°, C3–C4–N9 114°, C5–C4–N9 127°, C4–C5–C6 113°, C5–C6–C7 110°, C5–C6–C8 111°, C7–C6–C8 111°, C4–N9–O10 112°

atom,x (Å),y (Å),z (Å)
C1,-2.613,2.697,0.132
C2,-1.447,2.441,0.298
C3,-0.036,2.115,0.502
C4,0.166,0.739,1.088
C5,-0.454,-0.442,0.411
C6,0.189,-0.749,-0.948
C7,-0.553,-1.899,-1.616
C8,1.670,-1.073,-0.796
N9,0.911,0.717,2.128
O10,1.121,-0.589,2.603
H11,-3.637,2.933,-0.010
H12,0.428,2.842,1.166
H13,0.480,2.173,-0.460
H14,-1.514,-0.223,0.261
H15,-0.376,-1.315,1.056
H16,0.087,0.136,-1.584
H17,-0.483,-2.801,-1.006
H18,-0.128,-2.121,-2.594
H19,-1.610,-1.663,-1.750
H20,2.214,-0.259,-0.318
H21,1.799,-1.963,-0.177
H22,2.125,-1.264,-1.768
H23,1.659,-0.428,3.380

## C=C[C@@H](N/C=C/C(C)C)B(O)O

Bonds of each atom but hydrogen, with their lengths:
C1: C2 1.332, H13 1.080, H14 1.082
C2: C1 1.332, C3 1.501, H15 1.085
C3: C2 1.501, N4 1.465, B10 1.593, H16 1.096
N4: C3 1.465, C5 1.399, H17 1.009
C5: N4 1.399, C6 1.338, H18 1.084
C6: C5 1.338, C7 1.501, H19 1.086
C7: C6 1.501, C8 1.528, C9 1.528, H20 1.094
C8: C7 1.528, H21 1.088, H22 1.092, H23 1.091
C9: C7 1.528, H24 1.090, H25 1.091, H26 1.089
B10: C3 1.593, O11 1.359, O12 1.357
O11: B10 1.359, H27 0.959
O12: B10 1.357, H28 0.964

Angles: C1–C2–C3 124°, C2–C3–N4 109°, C2–C3–B10 108°, N4–C3–B10 109°, C3–N4–C5 117°, N4–C5–C6 127°, C5–C6–C7 123°, C6–C7–C8 111°, C6–C7–C9 111°, C8–C7–C9 110°, C3–B10–O11 119°, C3–B10–O12 120°, O11–B10–O12 120°

atom,x (Å),y (Å),z (Å)
C1,-2.796,-1.511,2.895
C2,-1.490,-1.418,2.649
C3,-0.902,-0.837,1.396
N4,0.113,0.151,1.769
C5,0.614,0.975,0.755
C6,0.429,0.823,-0.561
C7,1.110,1.678,-1.589
C8,2.066,0.842,-2.438
C9,0.085,2.379,-2.479
B10,-0.207,-2.020,0.586
O11,-0.952,-2.756,-0.280
O12,1.097,-2.329,0.802
H13,-3.161,-1.971,3.802
H14,-3.529,-1.142,2.190
H15,-0.778,-1.799,3.374
H16,-1.706,-0.387,0.802
H17,-0.141,0.675,2.593
H18,1.253,1.770,1.121
H19,-0.220,0.041,-0.944
H20,1.693,2.440,-1.063
H21,2.826,0.368,-1.820
H22,1.518,0.054,-2.959
H23,2.562,1.458,-3.189
H24,0.578,2.985,-3.239
H25,-0.537,1.642,-2.990
H26,-0.570,3.022,-1.893
H27,-0.442,-3.465,-0.675
H28,1.490,-1.668,1.383